# Electron affinities of radicals, calculated (isolated molecules, 298.15 K, ±0.5 kcal/mol)

radical,anion,electron affinity (kcal/mol)
CN(C)C=C[CH]C#N,CN(C)C=C[CH-]C#N,30.5